Calculated acidities (isolated molecules, 298.15 K, from a machine-learned potential, ±2 kJ/mol)

C#CCC(O)CSC

| ion formed | atom | deprotonation enthalpy (kJ/mol) |
| --- | --- | --- |
| C#CCC([O-])CSC | O | 1521 |
| [C-]#CCC(O)CSC | C | 1551 |

C=CNC(C=C)COC

| ion formed | atom | deprotonation enthalpy (kJ/mol) |
| --- | --- | --- |
| C=C[N-]C(C=C)COC | N | 1537 |